Conformers, computed (isolated molecules, atoms numbered as in the SMILES, hydrogens last, machine-learned potential, ±0.4 kJ/mol)

O=C=NCC(=O)O

conformer	shape	relative energy (kJ/mol)
1	C2-N3-C4-C5 0°; N3-C4-C5-O6 -1°; C4-C5-O7-H10 180°	0.00
2	C2-N3-C4-C5 30°; N3-C4-C5-O6 166°; C4-C5-O7-H10 -178°	8.31
3	C2-N3-C4-C5 180°; N3-C4-C5-O6 0°; C4-C5-O7-H10 180°	12.24
4	C2-N3-C4-C5 179°; N3-C4-C5-O6 -180°; C4-C5-O7-H10 0°; hydrogen bond O7-H···N3 2.03 Å	15.49
5	C2-N3-C4-C5 2°; N3-C4-C5-O6 -1°; C4-C5-O7-H10 -1°	22.84

CS(=O)(=O)[C@@H]1CCN[C@@H]1/C(NN)=C(/CC(=O)c1ccsn1)NN

conformer	shape	relative energy (kJ/mol)
1	C1-S2-C5-C6 -55°; N8-C9-C10-N11 -22°; C9-C10-N11-N12 99°; C10-N11-N12-H35 33°; C10-C13-C14-C15 -105°; hydrogen bond N11-H···N21 2.15 Å; hydrogen bond N22-H···O16 2.25 Å; hydrogen bond N23-H···O3 2.19 Å	0.00
2	C1-S2-C5-C6 59°; N8-C9-C10-N11 -34°; C9-C10-N11-N12 -120°; C10-N11-N12-H35 19°; C10-C13-C14-C15 133°; hydrogen bond N11-H···N8 2.24 Å; hydrogen bond N12-H···O3 2.19 Å; hydrogen bond N22-H···O16 2.28 Å	23.64
3	C1-S2-C5-C6 79°; N8-C9-C10-N11 -175°; C9-C10-N11-N12 -77°; C10-N11-N12-H35 -130°; C10-C13-C14-C15 44°; hydrogen bond N11-H···O4 1.95 Å; hydrogen bond N22-H···N8 2.03 Å	28.44
4	C1-S2-C5-C6 -70°; N8-C9-C10-N11 127°; C9-C10-N11-N12 119°; C10-N11-N12-H35 -31°; C10-C13-C14-C15 -37°; hydrogen bond N12-H···O4 2.15 Å; hydrogen bond N12-H···O16 2.13 Å	31.25
5	C1-S2-C5-C6 50°; N8-C9-C10-N11 -32°; C9-C10-N11-N12 83°; C10-N11-N12-H35 42°; C10-C13-C14-C15 104°; hydrogen bond N12-H···O16 2.16 Å; hydrogen bond N22-H···O4 1.99 Å	39.17

CS(=O)(=O)[C@@H]1CCN[C@@H]1/C(NN)=C(\CC(=O)c1ccsn1)NN

conformer	shape	relative energy (kJ/mol)
1	C1-S2-C5-C6 -170°; N8-C9-C10-N11 -29°; C9-C10-N11-N12 -135°; C10-N11-N12-H35 -157°; C10-C13-C14-C15 -123°; hydrogen bond N12-H···O4 2.18 Å	0.00
2	C1-S2-C5-C6 -73°; N8-C9-C10-N11 -12°; C9-C10-N11-N12 -106°; C10-N11-N12-H35 27°; C10-C13-C14-C15 87°; hydrogen bond N12-H···O4 2.16 Å; hydrogen bond N23-H···N21 2.27 Å	10.20
3	C1-S2-C5-C6 -165°; N8-C9-C10-N11 -13°; C9-C10-N11-N12 -117°; C10-N11-N12-H35 -160°; C10-C13-C14-C15 -97°; hydrogen bond N8-H···O4 2.28 Å; hydrogen bond N11-H···N8 2.24 Å; hydrogen bond N12-H···O4 2.16 Å	14.85
4	C1-S2-C5-C6 -68°; N8-C9-C10-N11 -67°; C9-C10-N11-N12 -145°; C10-N11-N12-H35 -168°; C10-C13-C14-C15 -80°; hydrogen bond N12-H···O4 2.26 Å	18.53
5	C1-S2-C5-C6 -64°; N8-C9-C10-N11 -43°; C9-C10-N11-N12 85°; C10-N11-N12-H35 75°; C10-C13-C14-C15 -117°; hydrogen bond N22-H···O16 2.21 Å	30.18

CC(=O)N[C@@H]1COC[C@@H](S(N)(=O)=O)C1

conformer	shape	relative energy (kJ/mol)
1	C1-C2-N4-C5 -179°; C2-N4-C5-C6 -165°; C8-C9-S10-N11 -175°; C9-S10-N11-H25 -110°; N4 on C5 equatorial; S10 on C9 axial	0.00
2	C1-C2-N4-C5 -176°; C2-N4-C5-C6 -159°; C8-C9-S10-N11 67°; C9-S10-N11-H25 -145°; hydrogen bond N11-H···O3 2.27 Å	1.09
3	C1-C2-N4-C5 179°; C2-N4-C5-C6 -81°; C8-C9-S10-N11 -167°; C9-S10-N11-H25 -125°; N4 on C5 equatorial; S10 on C9 axial	2.97
4	C1-C2-N4-C5 12°; C2-N4-C5-C6 -146°; C8-C9-S10-N11 -163°; C9-S10-N11-H25 107°; N4 on C5 equatorial; S10 on C9 axial	6.72

C#CC[C@@H](O)/C=C\C(=O)CC(C)=O

conformer	shape	relative energy (kJ/mol)
1	C2-C3-C4-O5 179°; C3-C4-O5-H18 -168°; C3-C4-C6-C7 176°; C6-C7-C8-O9 12°; C7-C8-C10-C11 71°; hydrogen bond O5-H···O9 1.94 Å	0.00
2	C2-C3-C4-O5 56°; C3-C4-O5-H18 -54°; C3-C4-C6-C7 85°; C6-C7-C8-O9 -17°; C7-C8-C10-C11 82°	0.05
3	C2-C3-C4-O5 57°; C3-C4-O5-H18 -53°; C3-C4-C6-C7 85°; C6-C7-C8-O9 -18°; C7-C8-C10-C11 72°	3.48
4	C2-C3-C4-O5 179°; C3-C4-O5-H18 -168°; C3-C4-C6-C7 174°; C6-C7-C8-O9 14°; C7-C8-C10-C11 70°; hydrogen bond O5-H···O9 1.93 Å	3.65

CC(C)[C@H]1C=C[C@@H](CO)C=C1

conformer	shape	relative energy (kJ/mol)
1	C1-C2-C4-C5 66°; C6-C7-C8-O9 64°; C7-C8-O9-H25 -45°	0.00
2	C1-C2-C4-C5 65°; C6-C7-C8-O9 -61°; C7-C8-O9-H25 72°	3.65
3	C1-C2-C4-C5 -61°; C6-C7-C8-O9 -175°; C7-C8-O9-H25 -72°	3.71
4	C1-C2-C4-C5 169°; C6-C7-C8-O9 -171°; C7-C8-O9-H25 -174°	4.35
5	C1-C2-C4-C5 179°; C6-C7-C8-O9 -176°; C7-C8-O9-H25 -70°	6.81